Computed vibrations (isolated molecules, harmonic)

OB(O)[C@H]1CCCN[C@@H](O)[C@H]1O, C6H14BNO4

Harmonic vibrations (cm^-1): 58, 67, 108, 140, 160, 242, 248, 300, 301, 329, 335, 372, 412, 462, 510, 532, 574, 576, 661, 675, 728, 763, 772, 792, 850, 859, 890, 945, 979, 1026, 1037, 1056, 1079, 1101, 1114, 1130, 1137, 1172, 1194, 1219, 1257, 1280, 1290, 1318, 1336, 1356, 1380, 1389, 1395, 1400, 1407, 1430, 1440, 1452, 1493, 1504, 1509, 1515, 2997, 3017, 3026, 3031, 3043, 3047, 3062, 3084, 3093, 3512, 3724, 3780, 3818, 3850
Zero-point energy: 140.3 kcal/mol
Entropy at 298.15 K (vibrations below 60 cm^-1 counted as 60): 446.8 J/(mol K)
Rotational constants (GHz): 1.344, 0.716, 0.533

OB(O)[C@H]1CCCN[C@@H](O)[C@@H]1O, C6H14BNO4

Harmonic vibrations (cm^-1): 49, 57, 90, 143, 203, 254, 269, 297, 329, 339, 360, 381, 398, 456, 480, 502, 531, 554, 567, 613, 659, 750, 776, 788, 840, 876, 925, 979, 1031, 1041, 1050, 1060, 1086, 1090, 1122, 1135, 1151, 1179, 1191, 1222, 1268, 1286, 1293, 1313, 1321, 1350, 1362, 1385, 1397, 1398, 1413, 1422, 1440, 1450, 1492, 1506, 1507, 1512, 2977, 2989, 3009, 3022, 3028, 3047, 3065, 3092, 3106, 3522, 3696, 3802, 3826, 3854
Zero-point energy: 140.1 kcal/mol
Entropy at 298.15 K (vibrations below 60 cm^-1 counted as 60): 447.7 J/(mol K)
Rotational constants (GHz): 1.268, 0.745, 0.493